Bond lengths and angles (calculated, isolated molecules, atoms numbered as in the SMILES, hydrogens last):

c1cc2cnncc2o1

| bond | length (Å) |
| --- | --- |
| C1:C2 | 1.352 |
| C2:C3 | 1.438 |
| C3:C4 | 1.399 |
| C4:N5 | 1.326 |
| N5:N6 | 1.344 |
| N6:C7 | 1.328 |
| C7:C8 | 1.387 |
| C8:O9 | 1.355 |
| O9:C1 | 1.370 |
| C8:C3 | 1.383 |
| C1-H10 | 1.074 |
| C2-H11 | 1.075 |
| C4-H12 | 1.081 |
| C7-H13 | 1.080 |

| angle | value (degrees) |
| --- | --- |
| C2-C1-O9 | 112.6 |
| C1-C2-C3 | 105.2 |
| C2-C3-C4 | 138.5 |
| C2-C3-C8 | 105.7 |
| C4-C3-C8 | 115.8 |
| C3-C4-N5 | 122.1 |
| C4-N5-N6 | 120.7 |
| N5-N6-C7 | 120.7 |
| N6-C7-C8 | 120.0 |
| C7-C8-O9 | 128.2 |
| C7-C8-C3 | 120.6 |
| O9-C8-C3 | 111.2 |
| C8-O9-C1 | 105.3 |

c1cc2cnnnc2c2c1CCSCC2

| bond | length (Å) |
| --- | --- |
| C1:C2 | 1.370 |
| C2:C3 | 1.406 |
| C3:C4 | 1.410 |
| C4:N5 | 1.308 |
| N5:N6 | 1.371 |
| N6:N7 | 1.285 |
| N7:C8 | 1.373 |
| C8:C9 | 1.422 |
| C9:C10 | 1.386 |
| C10-C11 | 1.506 |
| C11-C12 | 1.533 |
| C12-S13 | 1.803 |
| S13-C14 | 1.804 |
| C14-C15 | 1.531 |
| C10:C1 | 1.418 |
| C8:C3 | 1.401 |
| C15-C9 | 1.504 |
| C1-H16 | 1.082 |
| C2-H17 | 1.081 |
| C4-H18 | 1.084 |
| C11-H19 | 1.092 |
| C11-H20 | 1.091 |
| C12-H21 | 1.090 |
| C12-H22 | 1.091 |
| C14-H23 | 1.090 |
| C14-H24 | 1.091 |
| C15-H25 | 1.092 |
| C15-H26 | 1.087 |

| angle | value (degrees) |
| --- | --- |
| C2-C1-C10 | 122.1 |
| C1-C2-C3 | 118.4 |
| C2-C3-C4 | 125.0 |
| C2-C3-C8 | 120.2 |
| C4-C3-C8 | 114.9 |
| C3-C4-N5 | 123.3 |
| C4-N5-N6 | 118.8 |
| N5-N6-N7 | 121.8 |
| N6-N7-C8 | 121.3 |
| N7-C8-C9 | 118.9 |
| N7-C8-C3 | 119.9 |
| C9-C8-C3 | 121.3 |
| C8-C9-C10 | 117.7 |
| C8-C9-C15 | 119.8 |

c1cc2cnsc2c2c1CCNC2

| bond | length (Å) |
| --- | --- |
| C1:C2 | 1.376 |
| C2:C3 | 1.405 |
| C3:C4 | 1.431 |
| C4:N5 | 1.307 |
| N5:S6 | 1.666 |
| S6:C7 | 1.724 |
| C7:C8 | 1.404 |
| C8:C9 | 1.386 |
| C9-C10 | 1.507 |
| C10-C11 | 1.518 |
| C11-N12 | 1.457 |
| N12-C13 | 1.454 |
| C9:C1 | 1.414 |
| C7:C3 | 1.401 |
| C13-C8 | 1.503 |
| C1-H14 | 1.082 |
| C2-H15 | 1.081 |
| C4-H16 | 1.082 |
| C10-H17 | 1.092 |
| C10-H18 | 1.091 |
| C11-H19 | 1.089 |
| C11-H20 | 1.101 |
| N12-H21 | 1.010 |
| C13-H22 | 1.102 |
| C13-H23 | 1.092 |

| angle | value (degrees) |
| --- | --- |
| C2-C1-C9 | 121.9 |
| C1-C2-C3 | 118.5 |
| C2-C3-C4 | 130.7 |
| C2-C3-C7 | 119.4 |
| C4-C3-C7 | 109.8 |
| C3-C4-N5 | 116.7 |
| C4-N5-S6 | 110.2 |
| N5-S6-C7 | 94.9 |
| S6-C7-C8 | 129.4 |
| S6-C7-C3 | 108.4 |
| C8-C7-C3 | 122.3 |
| C7-C8-C9 | 117.6 |
| C7-C8-C13 | 120.3 |
| C9-C8-C13 | 122.1 |

c1cc2conc2c2c1NCCC2

| bond | length (Å) |
| --- | --- |
| C1:C2 | 1.357 |
| C2:C3 | 1.425 |
| C3:C4 | 1.364 |
| C4:O5 | 1.335 |
| O5:N6 | 1.399 |
| N6:C7 | 1.323 |
| C7:C8 | 1.425 |
| C8:C9 | 1.373 |
| C9-N10 | 1.388 |
| N10-C11 | 1.453 |
| C11-C12 | 1.520 |
| C12-C13 | 1.525 |
| C9:C1 | 1.446 |
| C7:C3 | 1.430 |
| C13-C8 | 1.502 |
| C1-H14 | 1.083 |
| C2-H15 | 1.080 |
| C4-H16 | 1.076 |
| N10-H17 | 1.006 |
| C11-H18 | 1.097 |
| C11-H19 | 1.089 |
| C12-H20 | 1.091 |
| C12-H21 | 1.089 |
| C13-H22 | 1.091 |
| C13-H23 | 1.093 |

| angle | value (degrees) |
| --- | --- |
| C2-C1-C9 | 122.4 |
| C1-C2-C3 | 117.4 |
| C2-C3-C4 | 136.6 |
| C2-C3-C7 | 120.1 |
| C4-C3-C7 | 103.3 |
| C3-C4-O5 | 110.1 |
| C4-O5-N6 | 110.0 |
| O5-N6-C7 | 104.7 |
| N6-C7-C8 | 126.1 |
| N6-C7-C3 | 111.9 |
| C8-C7-C3 | 121.9 |
| C7-C8-C9 | 116.2 |
| C7-C8-C13 | 121.3 |
| C9-C8-C13 | 122.4 |

c1cc2csc(/N=N/[C@H]3CC[C@H]4CC[C@H]43)c2nn1

| bond | length (Å) |
| --- | --- |
| C1:C2 | 1.362 |
| C2:C3 | 1.414 |
| C3:C4 | 1.384 |
| C4:S5 | 1.698 |
| S5:C6 | 1.714 |
| C6-N7 | 1.392 |
| N7=N8 | 1.253 |
| N8-C9 | 1.453 |
| C9-C10 | 1.531 |
| C10-C11 | 1.530 |
| C11-C12 | 1.528 |
| C12-C13 | 1.548 |
| C13-C14 | 1.547 |
| C14-C15 | 1.549 |
| C6:C16 | 1.394 |
| C16:N17 | 1.373 |
| N17:N18 | 1.290 |
| N18:C1 | 1.382 |
| C16:C3 | 1.428 |
| C15-C9 | 1.531 |
| C15-C12 | 1.564 |
| C1-H19 | 1.079 |
| C2-H20 | 1.081 |
| C4-H21 | 1.077 |
| C9-H22 | 1.093 |
| C10-H23 | 1.088 |
| C10-H24 | 1.092 |
| C11-H25 | 1.092 |
| C11-H26 | 1.090 |
| C12-H27 | 1.087 |
| C13-H28 | 1.088 |
| C13-H29 | 1.090 |
| C14-H30 | 1.087 |
| C14-H31 | 1.088 |
| C15-H32 | 1.087 |

| angle | value (degrees) |
| --- | --- |
| C2-C1-N18 | 124.7 |
| C1-C2-C3 | 116.3 |
| C2-C3-C4 | 131.7 |
| C2-C3-C16 | 116.1 |
| C4-C3-C16 | 112.2 |
| C3-C4-S5 | 111.7 |
| C4-S5-C6 | 93.2 |
| S5-C6-N7 | 123.8 |
| S5-C6-C16 | 110.7 |
| N7-C6-C16 | 125.5 |
| C6-N7-N8 | 113.3 |
| N7-N8-C9 | 112.9 |
| N8-C9-C10 | 111.4 |
| N8-C9-C15 | 111.9 |

c1cc2csc(/N=N/[C@H]3CC[C@H]4CC[C@@H]43)c2nn1

| bond | length (Å) |
| --- | --- |
| C1:C2 | 1.362 |
| C2:C3 | 1.414 |
| C3:C4 | 1.384 |
| C4:S5 | 1.698 |
| S5:C6 | 1.714 |
| C6-N7 | 1.393 |
| N7=N8 | 1.253 |
| N8-C9 | 1.453 |
| C9-C10 | 1.573 |
| C10-C11 | 1.570 |
| C11-C12 | 1.516 |
| C12-C13 | 1.551 |
| C13-C14 | 1.567 |
| C14-C15 | 1.547 |
| C6:C16 | 1.394 |
| C16:N17 | 1.373 |
| N17:N18 | 1.290 |
| N18:C1 | 1.382 |
| C16:C3 | 1.428 |
| C15-C9 | 1.515 |
| C15-C12 | 1.509 |
| C1-H19 | 1.079 |
| C2-H20 | 1.081 |
| C4-H21 | 1.077 |
| C9-H22 | 1.092 |
| C10-H23 | 1.089 |
| C10-H24 | 1.088 |
| C11-H25 | 1.090 |
| C11-H26 | 1.088 |
| C12-H27 | 1.096 |
| C13-H28 | 1.087 |
| C13-H29 | 1.090 |
| C14-H30 | 1.089 |
| C14-H31 | 1.086 |
| C15-H32 | 1.096 |

| angle | value (degrees) |
| --- | --- |
| C2-C1-N18 | 124.7 |
| C1-C2-C3 | 116.3 |
| C2-C3-C4 | 131.7 |
| C2-C3-C16 | 116.1 |
| C4-C3-C16 | 112.2 |
| C3-C4-S5 | 111.7 |
| C4-S5-C6 | 93.2 |
| S5-C6-N7 | 123.8 |
| S5-C6-C16 | 110.7 |
| N7-C6-C16 | 125.5 |
| C6-N7-N8 | 113.3 |
| N7-N8-C9 | 113.0 |
| N8-C9-C10 | 110.1 |
| N8-C9-C15 | 112.6 |